Deprotonation enthalpies (computed, isolated molecules, 298.15 K, ±0.6 kcal/mol):

**O=Cc1cccc(C(=O)CCO)c1**

| ion formed | atom | deprotonation enthalpy (kcal/mol) |
| --- | --- | --- |
| O=Cc1cccc(C(=O)[CH-]CO)c1 | C | 345.8 |
| O=Cc1cccc(C(=O)CC[O-])c1 | O | 358.3 |

**C#Cc1nnn(CC(=O)c2cnsc2C(=O)OC)n1**

| ion formed | atom | deprotonation enthalpy (kcal/mol) |
| --- | --- | --- |
| C#Cc1nnn([CH-]C(=O)c2cnsc2C(=O)OC)n1 | C | 333.2 |
| [C-]#Cc1nnn(CC(=O)c2cnsc2C(=O)OC)n1 | C | 355.3 |

**N#CCNCC#N**

| ion formed | atom | deprotonation enthalpy (kcal/mol) |
| --- | --- | --- |
| N#CC[N-]CC#N | N | 357.9 |
| N#C[CH-]NCC#N | C | 361.2 |

**CC1CCCC([N+](=O)[O-])O1**

| ion formed | atom | deprotonation enthalpy (kcal/mol) |
| --- | --- | --- |
| CC1CCC[C-]([N+](=O)[O-])O1 | C | 360.1 |

**NC(=O)CCC(F)CCc1ccccc1**

| ion formed | atom | deprotonation enthalpy (kcal/mol) |
| --- | --- | --- |
| [NH-]C(=O)CCC(F)CCc1ccccc1 | N | 349.6 |
| NC(=O)[CH-]CC(F)CCc1ccccc1 | C | 366.2 |

**O=[N+]([O-])c1nc2ccc(Cl)cc2[nH]1**

| ion formed | atom | deprotonation enthalpy (kcal/mol) |
| --- | --- | --- |
| O=[N+]([O-])c1nc2ccc(Cl)cc2[n-]1 | N | 319.6 |

**C=C(C)C(=O)CC(=O)O**

| ion formed | atom | deprotonation enthalpy (kcal/mol) |
| --- | --- | --- |
| C=C(C)C(=O)[CH-]C(=O)O | C | 328.8 |
| C=C(C)C(=O)CC(=O)[O-] | O | 336.7 |